## Conformers, calculated (isolated molecules, atoms numbered as in the SMILES, hydrogens last, ±0.4 kJ/mol)

### COC(=O)CN(C=O)CCc1ccccc1

conformer: shape | ΔE (kJ/mol)
- 1: C1-O2-C3-O4 -1°; O2-C3-C5-N6 -178°; C3-C5-N6-C7 95°; C5-N6-C7-O8 6°; C5-N6-C9-C10 -95° | 0.00
- 2: C1-O2-C3-O4 -1°; O2-C3-C5-N6 -176°; C3-C5-N6-C7 90°; C5-N6-C7-O8 7°; C5-N6-C9-C10 -95° | 0.00
- 3: C1-O2-C3-O4 1°; O2-C3-C5-N6 179°; C3-C5-N6-C7 -96°; C5-N6-C7-O8 -6°; C5-N6-C9-C10 93° | 0.01
- 4: C1-O2-C3-O4 2°; O2-C3-C5-N6 -180°; C3-C5-N6-C7 -92°; C5-N6-C7-O8 -6°; C5-N6-C9-C10 77° | 3.40
- 5: C1-O2-C3-O4 1°; O2-C3-C5-N6 165°; C3-C5-N6-C7 -72°; C5-N6-C7-O8 -3°; C5-N6-C9-C10 -66° | 3.66

### COC(=O)CN(C=O)CO

- 1: C1-O2-C3-O4 0°; O2-C3-C5-N6 -163°; C3-C5-N6-C7 94°; C5-N6-C7-O8 3°; C5-N6-C9-O10 93°; hydrogen bond O10-H···O4 1.92 Å | 0.00
- 2: C1-O2-C3-O4 0°; O2-C3-C5-N6 -173°; C3-C5-N6-C7 88°; C5-N6-C7-O8 4°; C5-N6-C9-O10 -71° | 7.89
- 3: C1-O2-C3-O4 1°; O2-C3-C5-N6 166°; C3-C5-N6-C7 77°; C5-N6-C7-O8 -169°; C5-N6-C9-O10 53° | 10.11
- 4: C1-O2-C3-O4 3°; O2-C3-C5-N6 15°; C3-C5-N6-C7 69°; C5-N6-C7-O8 4°; C5-N6-C9-O10 56° | 11.28

### COC(=O)CN(C=O)C[S@](C)=O

- 1: C1-O2-C3-O4 -9°; O2-C3-C5-N6 -30°; C3-C5-N6-C7 87°; C5-N6-C7-O8 -177°; C5-N6-C9-S10 77° | 0.00
- 2: C1-O2-C3-O4 1°; O2-C3-C5-N6 -177°; C3-C5-N6-C7 105°; C5-N6-C7-O8 -179°; C5-N6-C9-S10 -82° | 1.26
- 3: C1-O2-C3-O4 -5°; O2-C3-C5-N6 -159°; C3-C5-N6-C7 -76°; C5-N6-C7-O8 171°; C5-N6-C9-S10 -67° | 1.95
- 4: C1-O2-C3-O4 0°; O2-C3-C5-N6 173°; C3-C5-N6-C7 -90°; C5-N6-C7-O8 -7°; C5-N6-C9-S10 80° | 2.27
- 5: C1-O2-C3-O4 2°; O2-C3-C5-N6 170°; C3-C5-N6-C7 80°; C5-N6-C7-O8 1°; C5-N6-C9-S10 68° | 2.71

### COCCN(C=O)CC1CC1

- 1: C1-O2-C3-C4 177°; O2-C3-C4-N5 -66°; C3-C4-N5-C6 -85°; C4-N5-C6-O7 0°; C4-N5-C8-C9 75° | 0.00
- 2: C1-O2-C3-C4 175°; O2-C3-C4-N5 -68°; C3-C4-N5-C6 95°; C4-N5-C6-O7 -178°; C4-N5-C8-C9 -85° | 3.43
- 3: C1-O2-C3-C4 178°; O2-C3-C4-N5 -76°; C3-C4-N5-C6 -120°; C4-N5-C6-O7 -176°; C4-N5-C8-C9 -97° | 3.88
- 4: C1-O2-C3-C4 -175°; O2-C3-C4-N5 67°; C3-C4-N5-C6 97°; C4-N5-C6-O7 179°; C4-N5-C8-C9 -80° | 4.03

### COCCN(C=O)CC=O

- 1: C1-O2-C3-C4 172°; O2-C3-C4-N5 -72°; C3-C4-N5-C6 -111°; C4-N5-C6-O7 177°; C4-N5-C8-C9 -92° | 0.00
- 2: C1-O2-C3-C4 -174°; O2-C3-C4-N5 55°; C3-C4-N5-C6 -116°; C4-N5-C6-O7 174°; C4-N5-C8-C9 -87° | 3.49
- 3: C1-O2-C3-C4 177°; O2-C3-C4-N5 -64°; C3-C4-N5-C6 -88°; C4-N5-C6-O7 1°; C4-N5-C8-C9 72° | 5.29
- 4: C1-O2-C3-C4 179°; O2-C3-C4-N5 -64°; C3-C4-N5-C6 -84°; C4-N5-C6-O7 -2°; C4-N5-C8-C9 70° | 8.45
- 5: C1-O2-C3-C4 80°; O2-C3-C4-N5 72°; C3-C4-N5-C6 133°; C4-N5-C6-O7 177°; C4-N5-C8-C9 -57° | 9.26

### COCCN(C=O)CCN

- 1: C1-O2-C3-C4 178°; O2-C3-C4-N5 -64°; C3-C4-N5-C6 -73°; C4-N5-C6-O7 3°; C4-N5-C8-C9 -71° | 0.00
- 2: C1-O2-C3-C4 -163°; O2-C3-C4-N5 69°; C3-C4-N5-C6 -78°; C4-N5-C6-O7 168°; C4-N5-C8-C9 -73° | 7.58
- 3: C1-O2-C3-C4 177°; O2-C3-C4-N5 -73°; C3-C4-N5-C6 -76°; C4-N5-C6-O7 1°; C4-N5-C8-C9 -86° | 8.57
- 4: C1-O2-C3-C4 -175°; O2-C3-C4-N5 65°; C3-C4-N5-C6 82°; C4-N5-C6-O7 1°; C4-N5-C8-C9 -80° | 8.60
- 5: C1-O2-C3-C4 175°; O2-C3-C4-N5 177°; C3-C4-N5-C6 80°; C4-N5-C6-O7 -4°; C4-N5-C8-C9 71° | 8.98